**Heats of reaction, calculated (gas phase, 298.15 K, machine-learned potential, ±0.03 eV)**

reaction	type	ΔH (eV)	Gibbs energy of reaction (eV)
CSC1CCC(N)C(C=O)C1 + methanol, CO = COC(O)C1CC(SC)CCC1N	addition of methanol to the carbonyl group	-0.605	-0.024
CSC1CCC(N)C(C=O)C1 + chlorine, ClCl = CSC1CC(Cl)C(N)C(C=O)C1 + hydrogen chloride, Cl	chlorination of a saturated carbon	-1.314	-1.297
CSC1CCC(N)C(C=O)C1 + hydrogen peroxide, OO = CSC1CCC(N)C(C(=O)O)C1 + water, O	oxidation of the C(=O)-H group with hydrogen peroxide	-3.877	-3.781
CSC1CCC(N)C(C=O)C1 + hydrogen, [H][H] = CSC1CCC(N)C(CO)C1	hydrogenation of the C=O bond	-0.748	-0.341
CSC1CCC(N)CC1c1ccccc1 + chlorine, ClCl = CSC1CCC(N)C(Cl)C1c1ccccc1 + hydrogen chloride, Cl	chlorination of a saturated carbon	-1.365	-1.343
CSC1CCC(N)CC1c1ccccc1 + hydrogen peroxide, OO = CS(=O)C1CCC(N)CC1c1ccccc1 + water, O	oxidation of the sulfur atom with hydrogen peroxide	-2.252	-2.198
CSC1CCC(N)CC1c1ccccc1 + chlorine, ClCl = CSC1C(Cl)CC(N)CC1c1ccccc1 + hydrogen chloride, Cl	chlorination of a saturated carbon	-1.346	-1.314
CSC1CCC(N)CC1c1ccccc1 + chlorine, ClCl = CSC1CCC(N)CC1c1ccccc1Cl + hydrogen chloride, Cl	chlorination of the aromatic ring	-1.274	-1.255
CSC1CCC(NC(C)=O)C(Cl)C1 + chlorine, ClCl = CC(=O)NC1CCC(SCCl)CC1Cl + hydrogen chloride, Cl	chlorination of a saturated carbon	-1.162	-1.121
CSC1CCC(NC(C)=O)C(Cl)C1 = CSC1CC=C(NC(C)=O)CC1 + hydrogen chloride, Cl	loss of hydrogen chloride	0.691	0.204
CSC1CCC(NC(C)=O)C(Cl)C1 = CSC1C=CC(NC(C)=O)CC1 + hydrogen chloride, Cl	loss of hydrogen chloride	0.752	0.265
CSC1CCC(NC(C)=O)C(Cl)C1 + hydrogen peroxide, OO = CC(=O)NC1CCC(S(C)=O)CC1Cl + water, O	oxidation of the sulfur atom with hydrogen peroxide	-2.266	-2.193
CSC1CCC(O)C(SC)C1 = CSC1CCC(=O)C(SC)C1 + hydrogen, [H][H]	loss of hydrogen from the alcohol	0.722	0.307
CSC1CCC(O)C(SC)C1 + hydrogen peroxide, OO = CSC1CC(S(C)=O)CCC1O + water, O	oxidation of the sulfur atom with hydrogen peroxide	-2.263	-2.196
CSC1CCC(O)C(SC)C1 = CSC1C=CCC(SC)C1 + water, O	loss of water	0.512	-0.013
CSC1CCC(O)C(SC)C1 + hydrogen peroxide, OO = CSC1CCC(O)C(S(C)=O)C1 + water, O	oxidation of the sulfur atom with hydrogen peroxide	-2.287	-2.212
FC(F)(F)C1CC(Cl)CCC1Br + chlorine, ClCl = FC(F)(F)C1CC(Cl)C(Cl)CC1Br + hydrogen chloride, Cl	chlorination of a saturated carbon	-1.221	-1.195
FC(F)(F)C1CC(Cl)CCC1Br = FC(F)(F)C1C=CCCC1Br + hydrogen chloride, Cl	loss of hydrogen chloride	0.688	0.198
FC(F)(F)C1CC(Cl)CCC1Br + ammonia, N = NC1CCC(Cl)CC1C(F)(F)F + hydrogen bromide, Br	exchange of bromine for amino	0.123	0.148
FC(F)(F)C1CC(Cl)CCC1Br + methane, C = CC1CC(Cl)CCC1Br + fluoroform, FC(F)F	exchange of groups with methane	0.234	0.151
FC(F)(F)C1CCC(Br)C(S)C1 + chlorine, ClCl = FC(F)(F)C1CC(S)C(Br)CC1Cl + hydrogen chloride, Cl	chlorination of a saturated carbon	-1.154	-1.121
FC(F)(F)C1CCC(Br)C(S)C1 = FC(F)(F)C1CC=CC(S)C1 + hydrogen bromide, Br	loss of hydrogen bromide	0.742	0.245
FC(F)(F)C1CCC(Br)C(S)C1 + ammonia, N = NC1CCC(C(F)(F)F)CC1S + hydrogen bromide, Br	exchange of bromine for amino	0.135	0.148
FC(F)(F)C1CCC(Br)C(S)C1 + methane, C = CC1CCC(Br)C(S)C1 + fluoroform, FC(F)F	exchange of groups with methane	0.361	0.268
FC(F)(F)C1CCC(S)C(Cc2ccccc2)C1 + nitric acid, O[N+](=O)[O-] = O=[N+]([O-])c1cccc(CC2CC(C(F)(F)F)CCC2S)c1 + water, O	nitration of the aromatic ring with nitric acid	-1.322	-1.242
FC(F)(F)C1CCC(S)C(Cc2ccccc2)C1 + methane, C = CC1CC(C(F)(F)F)CCC1S + toluene, Cc1ccccc1	exchange of groups with methane	0.143	-0.023
FC(F)(F)C1CCC(S)C(Cc2ccccc2)C1 + methane, C = CC1CCC(S)C(Cc2ccccc2)C1 + fluoroform, FC(F)F	exchange of groups with methane	0.510	0.412
FC(F)(F)C1CCC(S)C(Cc2ccccc2)C1 + nitric acid, O[N+](=O)[O-] = O=[N+]([O-])c1ccc(CC2CC(C(F)(F)F)CCC2S)cc1 + water, O	nitration of the aromatic ring with nitric acid	-1.317	-1.250
N#CC1CC(C(=O)O)CCC1O + methanol, CO = COC(=O)C1CCC(O)C(C#N)C1 + water, O	esterification with methanol	-0.204	-0.170
N#CC1CC(C(=O)O)CCC1O = N#CC1CCCCC1O + carbon dioxide, O=C=O	loss of carbon dioxide	-0.250	-0.723
N#CC1CC(C(=O)O)CCC1O + methane, C = CC1CCC(O)C(C#N)C1 + formic acid, O=CO	exchange of groups with methane	0.368	0.275
N#CC1CC(C(=O)O)CCC1O + water, O = NC(=O)C1CC(C(=O)O)CCC1O	addition of water to the C≡N bond	-0.817	-0.325
N#CC1CC(S)CCC1C(F)(F)F + water, O = NC(=O)C1CC(S)CCC1C(F)(F)F	addition of water to the C≡N bond	-0.820	-0.332
N#CC1CC(S)CCC1C(F)(F)F + methane, C = hydrogen cyanide, C#N + CC1CC(S)CCC1C(F)(F)F	exchange of groups with methane	0.315	0.298
N#CC1CC(S)CCC1C(F)(F)F + methane, C = CC1CCC(S)CC1C#N + fluoroform, FC(F)F	exchange of groups with methane	0.232	0.151
N#CC1CC(S)CCC1C(F)(F)F + chlorine, ClCl = N#CC1C(Cl)C(S)CCC1C(F)(F)F + hydrogen chloride, Cl	chlorination of a saturated carbon	-1.255	-1.213
N#CC1CCC(C2CC2)C(C2CC2)C1 + chlorine, ClCl = N#CC1CC(Cl)C(C2CC2)C(C2CC2)C1 + hydrogen chloride, Cl	chlorination of a saturated carbon	-1.271	-1.235
N#CC1CCC(C2CC2)C(C2CC2)C1 + methane, C = hydrogen cyanide, C#N + CC1CCC(C2CC2)C(C2CC2)C1	exchange of groups with methane	0.435	0.416
N#CC1CCC(C2CC2)C(C2CC2)C1 + hydrogen, [H][H] = CC(C)C1CC(C#N)CCC1C1CC1	opening of the three-membered ring with hydrogen	-1.529	-1.183
N#CC1CCC(C2CC2)C(C2CC2)C1 + chlorine, ClCl = N#CC1CCC(C2CC2)C(C2CC2)C1Cl + hydrogen chloride, Cl	chlorination of a saturated carbon	-1.307	-1.271
NC(=O)C1CC(F)CCC1CO + chlorine, ClCl = NC(=O)C1CC(F)C(Cl)CC1CO + hydrogen chloride, Cl	chlorination of a saturated carbon	-1.289	-1.263
NC(=O)C1CC(F)CCC1CO = C=C1CCC(F)CC1C(N)=O + water, O	loss of water	0.422	-0.087
NC(=O)C1CC(F)CCC1CO + water, O = ammonia, N + O=C(O)C1CC(F)CCC1CO	hydrolysis of the C(=O)-N bond	0.133	0.106
NC(=O)C1CC(F)CCC1CO + methane, C = CC1CC(F)CCC1CO + formamide, NC=O	exchange of groups with methane	0.470	0.340
NC(=O)C1CCC(CO)C(Cc2ccccc2)C1 + chlorine, ClCl = NC(=O)C1CCC(Cl)(CO)C(Cc2ccccc2)C1 + hydrogen chloride, Cl	chlorination of a saturated carbon	-1.397	-1.351
NC(=O)C1CCC(CO)C(Cc2ccccc2)C1 + methane, C = CC1CC(C(N)=O)CCC1CO + toluene, Cc1ccccc1	exchange of groups with methane	0.161	-0.007
NC(=O)C1CCC(CO)C(Cc2ccccc2)C1 + water, O = ammonia, N + O=C(O)C1CCC(CO)C(Cc2ccccc2)C1	hydrolysis of the C(=O)-N bond	0.105	0.124
NC(=O)C1CCC(CO)C(Cc2ccccc2)C1 + chlorine, ClCl = NC(=O)C1CCC(CO)C(Cc2cccc(Cl)c2)C1 + hydrogen chloride, Cl	chlorination of the aromatic ring	-1.247	-1.237